Computed isomers (gas phase, 298.15 K)

C10H10F3NO (±0.2 kcal/mol)

| isomer | enthalpy above the lowest of these (kcal/mol) |
| --- | --- |
| NC/C=C/c1cccc(OC(F)(F)F)c1 | 0.0 |
| NC/C=C\c1cccc(OC(F)(F)F)c1 | 2.2 |

C5H7N3O3S (±0.2 kcal/mol)

| isomer | enthalpy above the lowest of these (kcal/mol) |
| --- | --- |
| CO[C@@](O)(/C=N/O)c1ncns1 | 0.0 |
| CO[C@@](O)(/C=N\O)c1ncns1 | 2.7 |

C11H9FO (±0.6 kcal/mol)

| isomer | enthalpy above the lowest of these (kcal/mol) |
| --- | --- |
| F[C@@H](c1ccccc1)c1ccco1 | 0.0 |
| C=C/C=C/C(=O)c1ccc(F)cc1 | 7.1 |

C3H4N2O2 (±0.3 kcal/mol)

| isomer | enthalpy above the lowest of these (kcal/mol) |
| --- | --- |
| N#CCNC(=O)O | 0.0 |
| Oc1c[nH]c(O)n1 | 9.8 |
| CN(C#N)C(=O)O | 9.8 |
| Nc1nc(O)co1 | 16.4 |
| Nc1coc(O)n1 | 17.7 |
| Oc1cc(O)[nH]n1 | 25.2 |
| Nc1cc(O)no1 | 39.8 |
| Nc1cc(O)on1 | 40.9 |
| OCc1ncon1 | 43.0 |
| OCc1cnno1 | 58.8 |
| C#CN(N)C(=O)O | 63.7 |
| COc1cnno1 | 65.3 |